Spring of single atoms of C, C25, computed

Start (Å):
C 2.25 0.02 -0.04
C 1.78 1.44 0.35
C 0.68 2.17 0.63
C -0.84 2.08 0.88
C -1.89 1.23 1.24
C -2.24 -0.16 1.47
C -1.73 -1.53 1.69
C -0.47 -2.05 1.96
C 1.02 -1.80 2.54
C 1.96 -1.05 2.56
C 2.05 0.37 3.03
C 1.49 1.63 3.26
C 0.20 2.23 3.68
C -1.09 1.88 3.94
C -2.06 0.88 4.16
C -2.12 -0.54 4.52
C -1.38 -1.73 4.64
C -0.02 -2.18 5.13
C 1.29 -1.87 5.42
C 1.99 -0.58 5.73
C 2.02 0.80 6.03
C 1.12 1.93 6.35
C -0.14 2.11 6.56
C -1.38 1.59 6.85
C -2.27 0.48 7.23

Relaxed: C25
Energy released: 23.7 eV, ±2%